# Conformers, calculated (gas phase, atoms numbered as in the SMILES, hydrogens last, ±0.1 kcal/mol)

## CC[C@H]1CC[C@H](c2ccco2)C1=O

| conformer | shape | ΔE (kcal/mol) |
| --- | --- | --- |
| 1 | C1-C2-C3-C4 65°; C5-C6-C7-C8 128° | 0.00 |
| 2 | C1-C2-C3-C4 66°; C5-C6-C7-C8 -125° | 0.11 |
| 3 | C1-C2-C3-C4 -56°; C5-C6-C7-C8 130° | 0.42 |
| 4 | C1-C2-C3-C4 -58°; C5-C6-C7-C8 -126° | 0.51 |

## CC[C@H]1CC[C@@H](c2ccco2)C1=O

| conformer | shape | ΔE (kcal/mol) |
| --- | --- | --- |
| 1 | C1-C2-C3-C4 66°; C5-C6-C7-C8 130° | 0.00 |
| 2 | C1-C2-C3-C4 -56°; C5-C6-C7-C8 136° | 0.44 |
| 3 | C1-C2-C3-C4 176°; C5-C6-C7-C8 -129° | 0.62 |
| 4 | C1-C2-C3-C4 72°; C5-C6-C7-C8 -126° | 0.69 |
| 5 | C1-C2-C3-C4 74°; C5-C6-C7-C8 124° | 0.81 |

## C#CCC(=O)OC(=O)CCc1ccccc1

| conformer | shape | ΔE (kcal/mol) |
| --- | --- | --- |
| 1 | C2-C3-C4-O5 -145°; C3-C4-O6-C7 44°; C4-O6-C7-O8 20°; O6-C7-C9-C10 169°; C7-C9-C10-C11 -73° | 0.00 |
| 2 | C2-C3-C4-O5 2°; C3-C4-O6-C7 165°; C4-O6-C7-O8 141°; O6-C7-C9-C10 -71°; C7-C9-C10-C11 70° | 1.31 |
| 3 | C2-C3-C4-O5 -141°; C3-C4-O6-C7 45°; C4-O6-C7-O8 17°; O6-C7-C9-C10 -161°; C7-C9-C10-C11 73° | 1.79 |
| 4 | C2-C3-C4-O5 137°; C3-C4-O6-C7 -46°; C4-O6-C7-O8 -8°; O6-C7-C9-C10 -61°; C7-C9-C10-C11 -67° | 1.89 |
| 5 | C2-C3-C4-O5 1°; C3-C4-O6-C7 -72°; C4-O6-C7-O8 -7°; O6-C7-C9-C10 -118°; C7-C9-C10-C11 54° | 2.06 |

## C=C[C@H](OC/C=C/C(C)(C)C)[Si](C)(C)C

| conformer | shape | ΔE (kcal/mol) |
| --- | --- | --- |
| 1 | C1-C2-C3-O4 13°; C2-C3-O4-C5 84°; C3-O4-C5-C6 76°; O4-C5-C6-C7 -116°; C6-C7-C8-C9 1° | 0.00 |
| 2 | C1-C2-C3-O4 -138°; C2-C3-O4-C5 70°; C3-O4-C5-C6 81°; O4-C5-C6-C7 8°; C6-C7-C8-C9 -2° | 0.90 |
| 3 | C1-C2-C3-O4 13°; C2-C3-O4-C5 102°; C3-O4-C5-C6 -64°; O4-C5-C6-C7 114°; C6-C7-C8-C9 -125° | 1.17 |
| 4 | C1-C2-C3-O4 -138°; C2-C3-O4-C5 68°; C3-O4-C5-C6 -178°; O4-C5-C6-C7 -122°; C6-C7-C8-C9 -124° | 1.33 |
| 5 | C1-C2-C3-O4 -138°; C2-C3-O4-C5 71°; C3-O4-C5-C6 -176°; O4-C5-C6-C7 6°; C6-C7-C8-C9 -117° | 1.41 |